# Reaction enthalpies from bond strengths (calculated, isolated molecules, 298.15 K, bond dissociation enthalpies in kcal/mol, machine-learned potential, ±0.6 kcal/mol)

CSC1NC(=O)C1c1ccncc1 + [H][H] → CS + O=C1NCC1c1ccncc1: ΔH -7.0 kcal/mol
  broken: S-C in CSC1NC(=O)C1c1ccncc1 73.1, H-H in [H][H] 104.1
  formed: S-H in CS 86.1, C-H in O=C1NCC1c1ccncc1 98.1

Cc1ccc(C2NC(=O)C2C2CCC2)cc1 + Br → CBr + O=C1NC(c2ccccc2)C1C1CCC1: ΔH 7.6 kcal/mol
  broken: C-C in Cc1ccc(C2NC(=O)C2C2CCC2)cc1 103.6, Br-H in Br 87.2
  formed: C-Br in CBr 70.2, C-H in O=C1NC(c2ccccc2)C1C1CCC1 113.0